Enthalpies of isomers, calculated (gas phase, 298.15 K)

C12H26ClNO2SSi (±1.2 kJ/mol)

isomer                                            relative enthalpy (kJ/mol)
CCO[C@@H]1C[C@@](N[Si](C)(C)C)(OCC)C[C@H](Cl)S1   0.0
CCO[C@@H]1C[C@@](N[Si](C)(C)C)(OCC)C[C@@H](Cl)S1  5.7
CCO[C@@H]1C[C@](N[Si](C)(C)C)(OCC)C[C@@H](Cl)S1   6.2

C7H10O4S (±2 kJ/mol)

isomer                             relative enthalpy (kJ/mol)
CS(=O)(=O)[C@@H]1CCC=C1C(=O)O      0.0
CC(=O)C(=O)CCC(=O)[S@@](C)=O       111.2
C=CCC(=O)CC(=O)S(C)(=O)=O          140.9
CC(=O)O[C@@H]1C=C(S(C)(=O)=O)C1    158.9
COC(=O)[C@@H](C=O)/C=C\[S@@](C)=O  159.9
CS(=O)(=O)C(=O)C(=O)C1CCC1         193.3

C16H20N2O2S (±1.3 kJ/mol)

isomer                                               relative enthalpy (kJ/mol)
N#C[C@@H]1CC[C@@H]2SCN[C@]2([C@@H](CO)Cc2ccccc2)O1   0.0
N#C[C@@H]1CC[C@H]2SCN[C@@]2([C@H](CO)Cc2ccccc2)O1    5.8
N#C[C@@H]1CC[C@@H]2SCN[C@@]2([C@@H](CO)Cc2ccccc2)O1  44.2
N#C[C@@H]1CC[C@@H]2SCN[C@@]2([C@H](CO)Cc2ccccc2)O1   44.6

C3H2BrN (±0.6 kJ/mol)

isomer      relative enthalpy (kJ/mol)
N#C/C=C/Br  0.0
N#C/C=C\Br  0.1

C12H10N2 (±1 kJ/mol)

isomer                   relative enthalpy (kJ/mol)
N#CC/C=C/Cc1ccc(C#N)cc1  0.0
N#CC/C=C\Cc1ccc(C#N)cc1  7.9

C11H14N4O3 (±1.2 kJ/mol)

isomer                                      relative enthalpy (kJ/mol)
NC(=O)c1cnc2c(c1N)CC[C@@H](O)[C@H]2C(N)=O   0.0
NC(=O)c1cnc2c(c1N)CC[C@@H](O)[C@@H]2C(N)=O  0.6